**Calculated geometry and vibrations of S/C(=C/Cl)C1CC1, C5H7ClS (gas phase, Å, at the energy minimum)**

14
S/C(=C/Cl)C1CC1 C5H7ClS
H -1.413 -1.189 -0.531
C 0.208 -0.234 0.635
H -1.152 -1.913 1.119
C 1.168 -0.221 -1.694
H -1.315 0.410 2.127
C 0.881 0.378 -0.533
Cl 0.910 -1.897 -2.002
C -1.033 -1.059 0.470
H 1.627 0.304 -2.517
H 0.878 -0.510 1.439
H 0.438 2.507 0.309
C -1.129 0.314 1.069
S 1.502 2.025 -0.344
H -1.570 1.085 0.453

Harmonic vibrations (cm^-1): 73, 154, 185, 211, 249, 263, 330, 423, 549, 709, 797, 812, 821, 841, 899, 941, 960, 1042, 1059, 1089, 1126, 1139, 1204, 1224, 1305, 1406, 1473, 1514, 1644, 2695, 3142, 3157, 3161, 3220, 3233, 3253
Zero-point energy: 277.0 kJ/mol
Entropy at 298.15 K (vibrations below 60 cm^-1 counted as 60): 371.3 J/(mol K)
Rotational constants (GHz): 2.173, 1.413, 0.892